**Electron affinities of radicals (calculated, gas phase, 298.15 K, machine-learned potential, ±0.02 eV)**

radical: anion, electron affinity (eV)
[O]CNC(=O)c1cccc(O)c1: O=C(NC[O-])c1cccc(O)c1, 2.604
O=C(NC[S])c1cccc(-c2ccccc2)c1: O=C(NC[S-])c1cccc(-c2ccccc2)c1, 2.634
O=C(NC[S])c1cccc(Br)c1: O=C(NC[S-])c1cccc(Br)c1, 2.720
[O]c1cccc(C(=O)NCO)c1: O=C(NCO)c1cccc([O-])c1, 2.739
O=C(NCO)c1cccc([S])c1: O=C(NCO)c1cccc([S-])c1, 2.757
[O]CNC(=O)c1cccc(S)c1: O=C(NC[O-])c1cccc(S)c1, 2.870
O=C([N]CO)c1cccc(O)c1: O=C([N-]CO)c1cccc(O)c1, 3.296
O=C([N]CS)c1cccc(-c2ccccc2)c1: O=C([N-]CS)c1cccc(-c2ccccc2)c1, 3.316
O=C([N]CO)c1cccc(S)c1: O=C([N-]CO)c1cccc(S)c1, 3.365
O=C([N]CS)c1cccc(Br)c1: O=C([N-]CS)c1cccc(Br)c1, 3.453